Relaxed molecules: computed positions (Å); atoms in no particular order

atom,x (Å),y (Å),z (Å)
H1,-2.330,0.552,3.475
H2,0.996,-2.744,-0.257
C3,-1.241,-0.900,1.489
C4,2.136,-0.471,-1.107
O5,-0.041,1.416,-2.563
O6,-2.306,-1.153,2.290
H7,-3.807,-0.432,3.408
C8,-2.985,-0.032,2.826
C9,0.335,0.512,0.344
C10,-0.768,0.372,1.184
H11,2.727,2.650,-3.335
C12,2.316,0.436,-2.084
H13,2.914,-1.211,-0.940
C14,0.975,-0.594,-0.211
C15,0.501,-1.868,0.140
H16,-0.326,0.644,-2.071
H17,-1.232,1.255,1.594
O18,1.773,2.609,-3.305
H19,-0.967,-3.004,1.227
H20,3.274,0.369,-2.596
C21,-0.594,-2.023,0.967
H22,-3.376,0.607,2.033
H23,0.708,1.505,0.132
B24,1.314,1.510,-2.638

SMILES: COc1ccc(/C=C\B(O)O)cc1

---

atom,x (Å),y (Å),z (Å)
H1,0.169,-2.385,3.511
H2,-2.012,1.023,-2.879
C3,2.159,-4.937,1.278
C4,-1.930,1.482,-1.890
C5,0.456,-0.607,2.330
O6,-0.830,3.555,-2.277
H7,2.129,-5.917,1.741
H8,-3.055,4.750,-2.344
C9,-1.888,2.983,-2.082
H10,1.617,1.760,0.207
H11,0.809,2.011,1.769
C12,1.739,-0.885,0.329
H13,1.711,-4.990,0.284
C14,-0.670,0.966,-1.214
H15,2.170,-0.476,-0.575
C16,0.603,-1.952,2.620
H17,-0.761,-0.109,-1.044
C18,1.896,-2.243,0.606
O19,0.487,1.143,-2.008
C20,1.027,-0.051,1.181
H21,-3.540,3.697,-0.991
H22,-2.814,1.207,-1.317
O23,1.418,-4.083,2.127
C24,-0.505,1.616,0.165
C25,-3.189,3.722,-2.023
O26,-1.418,2.232,0.672
H27,0.463,2.070,-2.284
C28,0.821,1.410,0.863
H29,2.461,-2.859,-0.076
H30,-3.939,3.224,-2.638
H31,3.194,-4.606,1.191
C32,1.326,-2.778,1.757
H33,-0.108,0.025,3.004

SMILES: COc1ccc(CC(=O)[C@H](O)CC(C)=O)cc1

---

atom,x (Å),y (Å),z (Å)
C1,-1.153,1.321,-1.038
H2,2.699,-2.498,0.822
C3,-0.931,0.377,1.133
H4,2.377,-0.840,1.406
H5,2.383,-1.185,-0.353
H6,-0.809,2.173,-1.618
C7,-1.397,1.632,0.449
H8,-0.238,-0.512,-1.872
H9,-2.443,1.848,0.663
O10,0.136,-2.874,-0.450
H11,-1.133,0.145,2.169
S12,0.411,-2.001,0.717
C13,-0.231,-0.404,0.305
H14,-2.073,0.949,-1.488
H15,-0.815,2.489,0.795
C16,-0.114,0.204,-1.064
F17,1.172,0.750,-1.211
C18,2.156,-1.575,0.635

SMILES: C[S@](=O)C1=CCC[C@H]1F

---

atom,x (Å),y (Å),z (Å)
N1,-1.160,-0.183,-1.513
C2,-0.573,-0.775,1.891
H3,-1.640,-0.751,3.699
N4,1.822,2.018,-4.360
H5,0.106,-0.951,3.873
C6,0.878,0.725,-1.117
H7,-0.887,-2.297,3.303
C8,-0.439,-0.413,0.748
C9,0.548,0.897,-2.418
C10,1.239,1.514,-3.497
H11,1.771,1.039,-0.608
C12,-0.246,0.030,-0.588
C13,-0.757,-1.218,3.266
O14,-0.662,0.364,-2.679

SMILES: CC#Cc1cc(C#N)on1

---

atom,x (Å),y (Å),z (Å)
H1,-1.683,-0.994,3.483
Cl2,-0.126,0.011,5.624
C3,-0.615,-0.450,1.695
C4,-0.784,-0.430,-4.890
H5,-1.571,-0.470,-5.627
C6,-0.238,0.130,-1.297
C7,-0.015,-0.117,-2.593
H8,1.981,1.124,4.094
C9,1.464,0.722,2.045
H10,1.017,-0.274,-2.875
C11,0.126,0.066,3.915
C12,-1.051,-0.177,-3.601
C13,0.524,0.165,1.174
H14,2.350,1.178,1.630
H15,0.230,-0.600,-5.227
C16,-0.812,-0.511,3.070
O17,1.999,0.292,-0.661
F18,-1.492,0.353,-0.856
C19,1.266,0.685,3.415
H20,-1.346,-0.899,1.042
C21,0.846,0.201,-0.279
H22,-2.070,-0.008,-3.281

SMILES: C=C/C=C(\F)C(=O)c1ccc(Cl)cc1

---

atom,x (Å),y (Å),z (Å)
H1,-1.989,-0.462,-2.141
H2,-1.306,-2.823,-2.428
C3,-0.004,-0.464,0.518
H4,0.715,3.417,-1.470
H5,-1.380,1.298,2.685
C6,1.580,-1.028,2.684
H7,-1.212,-0.414,3.151
H8,2.005,-0.729,3.641
S9,-0.778,1.797,-0.763
H10,0.068,-2.613,-1.256
O11,-1.722,2.023,-1.820
H12,0.895,-1.860,2.850
C13,-1.011,-0.737,-1.774
H14,2.398,-1.358,2.046
H15,-0.333,0.844,4.042
O16,-1.012,2.363,0.535
H17,1.027,-0.798,-2.655
C18,-0.583,-2.156,-1.985
C19,-0.565,0.036,-0.592
H20,1.046,1.841,-2.245
H21,-0.316,-1.000,-3.875
P22,0.746,0.429,1.929
C23,0.807,2.344,-1.312
C24,-0.697,0.542,3.060
C25,0.001,-1.074,-2.847
H26,0.087,-1.548,0.555
H27,1.533,2.130,-0.532

SMILES: CP(C)/C=C(/C1CC1)S(C)(=O)=O